Heats of reaction, calculated (gas phase, 298.15 K, ±3 kJ/mol)

reaction,reaction enthalpy (kJ/mol)
c1cc2c(o1)CSCC2 + ClCl → ClC1Cc2ccoc2CS1 + Cl,-121
c1cc2c(o1)CSCC2 + ClCl → Clc1cc2c(o1)CSCC2 + Cl,-112
c1cc2c(o1)CSCC2 + OO → O=S1CCc2ccoc2C1 + O,-217
c1cc2c(o1)CSCC2 + ClCl → Clc1coc2c1CCSC2 + Cl,-113
C=C(C1CC1)[N+](=O)[O-] + [H][H] → C=C(CCC)[N+](=O)[O-],-153
C=C(C1CC1)[N+](=O)[O-] + Cl → O=[N+]([O-])C(CCl)C1CC1,-61
C=C(C1CC1)[N+](=O)[O-] + Br → CC(Br)(C1CC1)[N+](=O)[O-],-61
C=C(C1CC1)[N+](=O)[O-] + ClCl → C=C(C1CC1Cl)[N+](=O)[O-] + Cl,-113
CSCC=CC(=O)CO + NO → CSCC=CC(CO)=NO + O,-38
CSCC=CC(=O)CO + C=CC=C → CSCC1CC=CCC1C(=O)CO,-158
CSCC=CC(=O)CO + O → CSCC(O)CC(=O)CO,-45
CSCC=CC(=O)CO + [H][H] → CSCCCC(=O)CO,-112
C#CC1CCSCC1 + ClCl → C#CC1(Cl)CCSCC1 + Cl,-123
C#CC1CCSCC1 + [H][H] → C=CC1CCSCC1,-168
C#CC1CCSCC1 + ClCl → C#CC1CCSC(Cl)C1 + Cl,-124
C#CC1CCSCC1 + C → C#C + CC1CCSCC1,27